Proton affinities, computed (isolated molecules, 298.15 K, machine-learned potential, ±0.02 eV):

**CN(C)C1CC(=O)N([N+](=O)[O-])C1**

ion formed,atom,proton affinity (eV)
C[NH+](C)C1CC(=O)N([N+](=O)[O-])C1,N,9.256
CN(C)C1CC(=[OH+])N([N+](=O)[O-])C1,O,8.825

**CN(C)C1CNC(=O)C1**

ion formed,atom,proton affinity (eV)
C[NH+](C)C1CNC(=O)C1,N,9.624
CN(C)C1CNC(=[OH+])C1,O,9.295

**CN(C)N1CC(Br)CC1=O**

ion formed,atom,proton affinity (eV)
CN(C)N1CC(Br)CC1=[OH+],O,9.522
C[NH+](C)N1CC(Br)CC1=O,N,9.513

**CN(C)N1CC(C(=O)O)CC1=O**

ion formed,atom,proton affinity (eV)
C[NH+](C)N1CC(C(=O)O)CC1=O,N,9.675
CN(C)N1CC(C(=O)O)CC1=[OH+],O,9.380

**CN(C)N1CC(C(F)(F)F)CC1=O**

ion formed,atom,proton affinity (eV)
CN(C)N1CC(C(F)(F)F)CC1=[OH+],O,9.457
C[NH+](C)N1CC(C(F)(F)F)CC1=O,N,9.445

**CN(C)N1CC(C(N)=O)CC1=O**

ion formed,atom,proton affinity (eV)
C[NH+](C)N1CC(C(N)=O)CC1=O,N,9.845
CN(C)N1CC(C(N)=O)CC1=[OH+],O,9.796
CN(C)N1CC(C(N)=[OH+])CC1=O,O,9.169

**CN(C)N1CC(C2CC2)CC1=O**

ion formed,atom,proton affinity (eV)
CN(C)N1CC(C2CC2)CC1=[OH+],O,9.786
C[NH+](C)N1CC(C2CC2)CC1=O,N,9.769

**CN(C)N1CC(C=O)CC1=O**

ion formed,atom,proton affinity (eV)
C[NH+](C)N1CC(C=O)CC1=O,N,9.639
CN(C)N1CC(C=O)CC1=[OH+],O,9.577